Proton affinities of CS(=O)(=O)c1cc(Cc2ccccc2)nc(Cl)n1 (computed, isolated molecules, 298.15 K, ±0.7 kcal/mol)

ion formed                             atom  proton affinity (kcal/mol)
CS(=O)(=O)c1cc(Cc2ccccc2)[nH+]c(Cl)n1  N     212.6
CS(=O)(=O)c1cc(Cc2ccccc2)nc(Cl)[nH+]1  N     210.2
CS(=O)(=[OH+])c1cc(Cc2ccccc2)nc(Cl)n1  O     196.2